**Reaction thermochemistry (computed, isolated molecules, 298.15 K, machine-learned potential, ±0.7 kcal/mol)**

reaction	heat of reaction (kcal/mol)	ΔG (kcal/mol)
CCC(O)C(O)C(F)(F)F ⇌ CCC(O)=CC(F)(F)F + water (O)	5.1	-6.6
CN=C(CO)C(O)c1ccc(C)cc1 + water (O) ⇌ Cc1ccc(C(O)C(=O)CO)cc1 + methylamine (CN)	0.1	-1.4
CNC(Nc1cccc(NC(F)F)c1)OCCCCl ⇌ C=CCOC(NC)Nc1cccc(NC(F)F)c1 + hydrogen chloride (Cl)	14.0	2.7
O=COCC(Cl)OC(F)(F)F + hydrogen chloride (Cl) ⇌ O=COCCOC(F)(F)F + chlorine (ClCl)	27.6	27.1
CNC(=O)CC(=O)OCO + water (O) ⇌ O=C(O)CC(=O)OCO + methylamine (CN)	9.4	8.3
C#CC1CNCS1=O + water (O) ⇌ C#CC1CNCS1 + hydrogen peroxide (OO)	51.9	50.6
acetic acid (CC(=O)O) + Nc1cc2c(Br)noc2c(N)c1O ⇌ CC(=O)Nc1c(O)c(N)cc2c(Br)noc12 + water (O)	-5.7	-3.3
CS(=O)(=O)c1cc(C(=O)NCC#N)ccc1Cl + hydrogen chloride (Cl) ⇌ CS(=O)(=O)c1cccc(C(=O)NCC#N)c1 + chlorine (ClCl)	25.5	24.7
CC(C)c1cccc(C(C)C)n1 ⇌ CC(C)c1cccc(C2CC2)n1 + hydrogen ([H][H])	36.5	28.3
Nc1cnccc1OC(=O)CCl + hydrogen chloride (Cl) ⇌ CC(=O)Oc1ccncc1N + chlorine (ClCl)	22.4	21.5
CC1(O)C(N)CCCS1=O + water (O) ⇌ CC1(O)SCCCC1N + hydrogen peroxide (OO)	51.2	50.2